Calculated effects of one substituent (gas phase, 298.15 K, machine-learned potential, ±2 kJ/mol)

**Bond dissociation enthalpy**

substituent: molecule; product; bond dissociation enthalpy (kJ/mol)
acetamido: CC(=O)NC1CCCC1; CC(=O)NC1[CH]CCC1 + [H]; 404
methylsulfonyl: CS(=O)(=O)C1CCCC1; CS(=O)(=O)C1[CH]CCC1 + [H]; 407
carbamoyl: NC(=O)C1CCCC1; NC(=O)C1[CH]CCC1 + [H]; 404
methyl: CC1CCCC1; CC1[CH]CCC1 + [H]; 404
mercapto: SC1CCCC1; SC1[CH]CCC1 + [H]; 402
trifluoromethyl: FC(F)(F)C1CCCC1; FC(F)(F)C1[CH]CCC1 + [H]; 405
hydroxymethyl: OCC1CCCC1; OCC1[CH]CCC1 + [H]; 403
ethyl: CCC1CCCC1; CCC1[CH]CCC1 + [H]; 403
amino: NC1CCCC1; NC1[CH]CCC1 + [H]; 407
acetoxy: CC(=O)OC1CCCC1; CC(=O)OC1[CH]CCC1 + [H]; 409
isopropyl: CC(C)C1CCCC1; CC(C)C1[CH]CCC1 + [H]; 403
bromo: BrC1CCCC1; BrC1[CH]CCC1 + [H]; 392

H: O=CCCCCc1ccccc1; [CH2]CC=O + [CH2]Cc1ccccc1; 375
silyl: O=CCC([SiH3])CCc1ccccc1; O=CC[CH][SiH3] + [CH2]Cc1ccccc1; 353
amino: NC(CC=O)CCc1ccccc1; N[CH]CC=O + [CH2]Cc1ccccc1; 347
2-oxopropyl: CC(=O)CC(CC=O)CCc1ccccc1; CC(=O)C[CH]CC=O + [CH2]Cc1ccccc1; 373
acetoxy: CC(=O)OC(CC=O)CCc1ccccc1; CC(=O)O[CH]CC=O + [CH2]Cc1ccccc1; 380
hydroxy: O=CCC(O)CCc1ccccc1; O=CC[CH]O + [CH2]Cc1ccccc1; 369

**Hydrolysis of the C(=O)-O bond with O**

substituent: molecule; product; reaction enthalpy (kJ/mol)
methylthio: CSCOC(=O)C(O)S; CSCO + O=C(O)C(O)S; 10
formyl: O=CCOC(=O)C(O)S; O=C(O)C(O)S + O=CCO; 5
hydroxy: O=C(OCO)C(O)S; O=C(O)C(O)S + OCO; 15
methyl: CCOC(=O)C(O)S; CCO + O=C(O)C(O)S; 24
vinyl: C=CCOC(=O)C(O)S; C=CCO + O=C(O)C(O)S; 19
phenyl: O=C(OCc1ccccc1)C(O)S; O=C(O)C(O)S + OCc1ccccc1; 20
ethynyl: C#CCOC(=O)C(O)S; C#CCO + O=C(O)C(O)S; 14
dimethylamino: CN(C)COC(=O)C(O)S; CN(C)CO + O=C(O)C(O)S; 23
cyano: N#CCOC(=O)C(O)S; N#CCO + O=C(O)C(O)S; 7
ethyl: CCCOC(=O)C(O)S; CCCO + O=C(O)C(O)S; 26
carboxy: O=C(O)COC(=O)C(O)S; O=C(O)C(O)S + O=C(O)CO; 7
acetyl: CC(=O)COC(=O)C(O)S; CC(=O)CO + O=C(O)C(O)S; 6